**Computed vibrations (gas phase, harmonic)**

**CC(C)(C)[C@H]1CS[C@H](OC(=O)c2ccsn2)N[C@@H]1Br, C12H17BrN2O2S2**

Harmonic vibrations (cm^-1): 23, 32, 36, 56, 79, 85, 120, 127, 159, 178, 210, 231, 233, 262, 267, 291, 309, 319, 333, 359, 377, 387, 406, 446, 465, 485, 489, 515, 591, 615, 653, 665, 686, 691, 722, 752, 774, 810, 822, 847, 854, 857, 873, 897, 917, 927, 948, 957, 959, 963, 1010, 1034, 1049, 1059, 1079, 1108, 1154, 1175, 1184, 1224, 1247, 1261, 1270, 1301, 1303, 1322, 1346, 1358, 1372, 1393, 1401, 1406, 1431, 1436, 1459, 1473, 1487, 1490, 1498, 1511, 1516, 1526, 1528, 1529, 1756, 3023, 3027, 3037, 3047, 3069, 3098, 3101, 3105, 3108, 3110, 3119, 3140, 3141, 3157, 3242, 3259, 3563
Zero-point energy: 178.8 kcal/mol
Entropy at 298.15 K (vibrations below 60 cm^-1 counted as 60): 597.3 J/(mol K)
Rotational constants (GHz): 0.534, 0.155, 0.142

**CC(C)(C)[C@H]1CS[C@@H](OC(=O)c2ccsn2)N[C@H]1Br, C12H17BrN2O2S2**

Harmonic vibrations (cm^-1): 21, 31, 35, 72, 80, 97, 119, 135, 167, 185, 215, 221, 226, 262, 269, 293, 301, 313, 328, 348, 369, 378, 417, 443, 453, 487, 489, 516, 547, 598, 620, 664, 695, 716, 747, 753, 777, 812, 815, 832, 854, 869, 891, 910, 917, 934, 949, 956, 960, 964, 1021, 1042, 1056, 1058, 1079, 1131, 1150, 1161, 1188, 1220, 1247, 1267, 1273, 1276, 1305, 1313, 1348, 1364, 1371, 1394, 1402, 1405, 1423, 1434, 1458, 1470, 1490, 1493, 1499, 1514, 1518, 1522, 1530, 1531, 1753, 3000, 3023, 3028, 3038, 3068, 3096, 3101, 3104, 3108, 3114, 3117, 3129, 3148, 3164, 3242, 3258, 3556
Zero-point energy: 178.8 kcal/mol
Entropy at 298.15 K (vibrations below 60 cm^-1 counted as 60): 595.1 J/(mol K)
Rotational constants (GHz): 0.481, 0.162, 0.148

**CC(C)(C)[C@H]1CS[C@H](S(=O)(=O)[C@H]2CCCSCO2)C[C@H]1O, C14H26O4S3**

Harmonic vibrations (cm^-1): 22, 28, 51, 61, 75, 84, 114, 148, 160, 164, 170, 200, 215, 224, 233, 236, 257, 262, 276, 299, 309, 313, 316, 329, 337, 343, 358, 388, 394, 407, 425, 443, 463, 486, 498, 539, 570, 627, 672, 679, 707, 744, 754, 799, 815, 819, 827, 858, 871, 905, 909, 924, 942, 948, 955, 962, 975, 993, 1018, 1035, 1042, 1046, 1055, 1082, 1096, 1112, 1124, 1134, 1162, 1175, 1177, 1194, 1207, 1212, 1223, 1250, 1254, 1268, 1273, 1277, 1289, 1300, 1305, 1322, 1340, 1346, 1362, 1365, 1375, 1383, 1394, 1400, 1401, 1402, 1409, 1430, 1439, 1460, 1467, 1484, 1486, 1490, 1492, 1495, 1499, 1503, 1514, 1519, 1529, 3018, 3023, 3028, 3034, 3034, 3036, 3038, 3048, 3049, 3057, 3060, 3061, 3069, 3081, 3096, 3098, 3099, 3104, 3107, 3112, 3113, 3118, 3126, 3128, 3140, 3827
Zero-point energy: 250.5 kcal/mol
Entropy at 298.15 K (vibrations below 60 cm^-1 counted as 60): 652.6 J/(mol K)
Rotational constants (GHz): 0.528, 0.124, 0.112

**CC(C)(C)[C@H]1CS[C@H](S(=O)(=O)[C@H]2CCCSCO2)C[C@@H]1O, C14H26O4S3**

Harmonic vibrations (cm^-1): 30, 37, 48, 65, 74, 92, 143, 146, 161, 187, 194, 204, 216, 222, 242, 244, 260, 271, 278, 292, 306, 308, 337, 342, 363, 373, 388, 408, 419, 445, 474, 494, 502, 507, 514, 540, 595, 624, 635, 686, 714, 736, 743, 749, 771, 800, 824, 864, 874, 885, 927, 933, 949, 952, 959, 962, 978, 985, 1027, 1032, 1036, 1056, 1076, 1076, 1103, 1112, 1130, 1134, 1164, 1189, 1192, 1197, 1204, 1225, 1232, 1256, 1265, 1269, 1276, 1285, 1287, 1303, 1307, 1331, 1344, 1350, 1363, 1371, 1378, 1390, 1393, 1405, 1406, 1408, 1410, 1436, 1462, 1465, 1472, 1472, 1476, 1485, 1488, 1490, 1496, 1498, 1515, 1518, 1522, 3007, 3018, 3027, 3029, 3034, 3036, 3036, 3044, 3045, 3056, 3064, 3064, 3086, 3096, 3101, 3102, 3103, 3105, 3109, 3110, 3110, 3123, 3125, 3127, 3137, 3707
Zero-point energy: 251.1 kcal/mol
Entropy at 298.15 K (vibrations below 60 cm^-1 counted as 60): 641.0 J/(mol K)
Rotational constants (GHz): 0.477, 0.142, 0.130